Reaction enthalpies from bond strengths (calculated, gas phase, 298.15 K, bond dissociation enthalpies in kJ/mol, from a machine-learned potential, ±2 kJ/mol)

C=C(C=CS)c1cccs1 + [H][H] -> C=Cc1cccs1 + C=CS: ΔH -16.0 kJ/mol
  broken: C-C in C=C(C=CS)c1cccs1 441.3, H-H in [H][H] 435.4
  formed: C-H in C=Cc1cccs1 427.2, C-H in C=CS 465.5